Deprotonation enthalpy by substituent, computed (isolated molecules, 298.15 K, ±2 kJ/mol)

substituent,molecule,product,deprotonation enthalpy (kJ/mol)
ethynyl,C#CCNC(=O)NCC(C)C,C#CC[N-]C(=O)NCC(C)C,1482
vinyl,C=CCNC(=O)NCC(C)C,C=CC[N-]C(=O)NCC(C)C,1497
aminomethyl,CC(C)CNC(=O)NCCN,CC(C)CNC(=O)[N-]CCN,1495
cyano,CC(C)CNC(=O)NCC#N,CC(C)CNC(=O)[N-]CC#N,1442
carboxy,CC(C)CNC(=O)NCC(=O)O,CC(C)CNC(=O)[N-]CC(=O)O,1420
dimethylamino,CC(C)CNC(=O)NCN(C)C,CC(C)CNC(=O)[N-]CN(C)C,1507
nitro,CC(C)CNC(=O)NC[N+](=O)[O-],CC(C)CNC(=O)[N-]C[N+](=O)[O-],1438
hydroxy,CC(C)CNC(=O)NCO,CC(C)CNC(=O)[N-]CO,1483